# Conformers, computed (isolated molecules, atoms numbered as in the SMILES, hydrogens last, ±0.004 eV)

## NC(=O)CSCS

| conformer | shape | energy above the lowest (eV) |
| --- | --- | --- |
| 1 | H8-N1-C2-O3 -163°; N1-C2-C4-S5 -79°; C2-C4-S5-C6 -57°; C4-S5-C6-S7 -57°; S5-C6-S7-H14 84° | 0.000 |
| 2 | H8-N1-C2-O3 11°; N1-C2-C4-S5 95°; C2-C4-S5-C6 69°; C4-S5-C6-S7 65°; S5-C6-S7-H14 63° | 0.035 |
| 3 | H8-N1-C2-O3 -159°; N1-C2-C4-S5 -43°; C2-C4-S5-C6 -77°; C4-S5-C6-S7 70°; S5-C6-S7-H14 -76° | 0.036 |
| 4 | H8-N1-C2-O3 2°; N1-C2-C4-S5 32°; C2-C4-S5-C6 67°; C4-S5-C6-S7 178°; S5-C6-S7-H14 -64° | 0.058 |
| 5 | H8-N1-C2-O3 167°; N1-C2-C4-S5 82°; C2-C4-S5-C6 -118°; C4-S5-C6-S7 67°; S5-C6-S7-H14 61° | 0.102 |

## CC(C)c1cc(O)ccc1CCO

| conformer | shape | energy above the lowest (eV) |
| --- | --- | --- |
| 1 | C1-C2-C4-C5 -57°; C5-C6-O7-H22 -180°; C9-C10-C11-C12 97°; C10-C11-C12-O13 -61°; C11-C12-O13-H29 55° | 0.000 |
| 2 | C1-C2-C4-C5 -49°; C5-C6-O7-H22 -180°; C9-C10-C11-C12 96°; C10-C11-C12-O13 179°; C11-C12-O13-H29 178° | 0.048 |
| 3 | C1-C2-C4-C5 -57°; C5-C6-O7-H22 179°; C9-C10-C11-C12 98°; C10-C11-C12-O13 178°; C11-C12-O13-H29 62° | 0.051 |
| 4 | C1-C2-C4-C5 66°; C5-C6-O7-H22 0°; C9-C10-C11-C12 88°; C10-C11-C12-O13 67°; C11-C12-O13-H29 -174° | 0.065 |
| 5 | C1-C2-C4-C5 -72°; C5-C6-O7-H22 -180°; C9-C10-C11-C12 -96°; C10-C11-C12-O13 67°; C11-C12-O13-H29 -171° | 0.084 |

## C=C(C(C)=O)[C@@]1(C#N)C[C@@H]2Cc3cccnc3O[C@@H]2[C@H]1S(C)(=O)=O

| conformer | shape | energy above the lowest (eV) |
| --- | --- | --- |
| 1 | C1-C2-C3-C4 16°; C1-C2-C6-C7 4°; C19-C20-S21-C22 -64° | 0.000 |
| 2 | C1-C2-C3-C4 15°; C1-C2-C6-C7 6°; C19-C20-S21-C22 -66° | 0.038 |
| 3 | C1-C2-C3-C4 -12°; C1-C2-C6-C7 -111°; C19-C20-S21-C22 -73° | 0.085 |
| 4 | C1-C2-C3-C4 22°; C1-C2-C6-C7 -3°; C19-C20-S21-C22 -176° | 0.227 |

## C=C(C(C)=O)[C@@]1(C#N)C[C@H]2Cc3cccnc3O[C@@H]2[C@H]1S(C)(=O)=O

| conformer | shape | energy above the lowest (eV) |
| --- | --- | --- |
| 1 | C1-C2-C3-C4 17°; C1-C2-C6-C7 4°; C19-C20-S21-C22 -66° | 0.000 |
| 2 | C1-C2-C3-C4 15°; C1-C2-C6-C7 -11°; C19-C20-S21-C22 11° | 0.119 |
| 3 | C1-C2-C3-C4 -21°; C1-C2-C6-C7 142°; C19-C20-S21-C22 -84° | 0.292 |

## C#C[C@@H](C(=O)NC(=O)c1cc(OCOC)c(C=C)cn1)C(F)F

| conformer | shape | energy above the lowest (eV) |
| --- | --- | --- |
| 1 | C2-C3-C4-O5 96°; C3-C4-N6-C7 -3°; C4-N6-C7-O8 1°; N6-C7-C9-C10 180°; C10-C11-O12-C13 6°; hydrogen bond N6-H···N20 2.11 Å | 0.000 |
| 2 | C2-C3-C4-O5 116°; C3-C4-N6-C7 -14°; C4-N6-C7-O8 -2°; N6-C7-C9-C10 -176°; C10-C11-O12-C13 -4° | 0.074 |
| 3 | C2-C3-C4-O5 -118°; C3-C4-N6-C7 6°; C4-N6-C7-O8 3°; N6-C7-C9-C10 180°; C10-C11-O12-C13 -5°; hydrogen bond N6-H···N20 2.11 Å | 0.095 |
| 4 | C2-C3-C4-O5 16°; C3-C4-N6-C7 11°; C4-N6-C7-O8 -7°; N6-C7-C9-C10 180°; C10-C11-O12-C13 2°; hydrogen bond N6-H···N20 2.12 Å | 0.168 |
| 5 | C2-C3-C4-O5 -134°; C3-C4-N6-C7 -179°; C4-N6-C7-O8 0°; N6-C7-C9-C10 -180°; C10-C11-O12-C13 -6°; hydrogen bond N6-H···N20 2.11 Å | 0.191 |

## CC/C=C/C=C/OC(F)(F)F

| conformer | shape | energy above the lowest (eV) |
| --- | --- | --- |
| 1 | C1-C2-C3-C4 119°; C3-C4-C5-C6 180°; C5-C6-O7-C8 179°; C6-O7-C8-F9 -60° | 0.000 |
| 2 | C1-C2-C3-C4 0°; C3-C4-C5-C6 180°; C5-C6-O7-C8 -179°; C6-O7-C8-F9 -180° | 0.004 |
| 3 | C1-C2-C3-C4 118°; C3-C4-C5-C6 180°; C5-C6-O7-C8 0°; C6-O7-C8-F9 -180° | 0.053 |
| 4 | C1-C2-C3-C4 0°; C3-C4-C5-C6 180°; C5-C6-O7-C8 1°; C6-O7-C8-F9 180° | 0.057 |
| 5 | C1-C2-C3-C4 -120°; C3-C4-C5-C6 37°; C5-C6-O7-C8 -176°; C6-O7-C8-F9 59° | 0.117 |